**Calculated enthalpies of homolysis (isolated molecules, 298.15 K, some bonds left out, from a machine-learned potential, ±0.02 eV)**

**NC(O)(O)Cc1ccc([N+](=O)[O-])cc1**

bond: radicals formed | enthalpy of homolysis (eV)
C-H: NC(O)(O)Cc1c[c]c([N+](=O)[O-])cc1 + [H] | 5.003
C-H: NC(O)(O)Cc1[c]cc([N+](=O)[O-])cc1 + [H] | 4.902
C-C: [CH2]C(N)(O)O + O=[N+]([O-])c1cc[c]cc1 | 4.590
O-H: NC([O])(O)Cc1ccc([N+](=O)[O-])cc1 + [H] | 4.589
N-H: [NH]C(O)(O)Cc1ccc([N+](=O)[O-])cc1 + [H] | 4.552
C-O: N[C](O)Cc1ccc([N+](=O)[O-])cc1 + [OH] | 4.388
C-N: [NH2] + O=[N+]([O-])c1ccc(C[C](O)O)cc1 | 4.048
C-H: NC(O)(O)[CH]c1ccc([N+](=O)[O-])cc1 + [H] | 3.945
C-C: N[C](O)O + [CH2]c1ccc([N+](=O)[O-])cc1 | 3.304

**NCNc1cccc(Cl)c1**

C-H: NCNc1cc[c]c(Cl)c1 + [H] | 5.011
C-H: NCNc1[c]c(Cl)ccc1 + [H] | 4.936
C-H: NCNc1[c]ccc(Cl)c1 + [H] | 4.891
C-H: NCNc1c[c]cc(Cl)c1 + [H] | 4.883
N-H: [NH]CNc1cccc(Cl)c1 + [H] | 4.401
C-N: [NH]CN + Clc1c[c]ccc1 | 4.373
C-Cl: NCNc1c[c]ccc1 + [Cl] | 4.208
C-H: N[CH]Nc1cccc(Cl)c1 + [H] | 3.925
N-H: NC[N]c1cccc(Cl)c1 + [H] | 3.882
C-N: [NH2] + [CH2]Nc1cccc(Cl)c1 | 3.480
C-N: [CH2]N + [NH]c1cccc(Cl)c1 | 3.042

**C=C(COC=CC#CC)C1CO1**

C-C: [CH]=COCC(=C)C1CO1 + [C]#CC | 6.020
C-C: [C]#CC=COCC(=C)C1CO1 + [CH3] | 5.106
C-H: [CH]=C(COC=CC#CC)C1CO1 + [H] | 4.885
C-H: C=C(CO[C]=CC#CC)C1CO1 + [H] | 4.724
C-C: C=[C]COC=CC#CC + [CH]1CO1 | 4.632
C-H: C=C(COC=CC#CC)C1[CH]O1 + [H] | 4.524
C-O: C=C(C[O])C1CO1 + [CH]=CC#CC | 4.473
C-H: C=C(COC=[C]C#CC)C1CO1 + [H] | 4.391
C-C: C=[C]C1CO1 + [CH2]OC=CC#CC | 4.253
C-H: C=C(COC=CC#CC)[C]1CO1 + [H] | 4.111
C-H: [CH2]C#CC=COCC(=C)C1CO1 + [H] | 3.771
C-H: C=C([CH]OC=CC#CC)C1CO1 + [H] | 3.627
C-O: [CH2]C(=C)C1CO1 + CC#CC=C[O] | 1.864

**CSC=CC#N**

C-C: [CH]=CSC + [C]#N | 5.774
C-H: CSC=[C]C#N + [H] | 4.650
C-H: CS[C]=CC#N + [H] | 4.558
C-H: [CH2]SC=CC#N + [H] | 4.109
C-S: C[S] + [CH]=CC#N | 3.836
C-S: [CH3] + N#CC=C[S] | 3.023

**C=C(C)C1C=C1C(C)(C)C**

C-H: [CH]=C(C)C1C=C1C(C)(C)C + [H] | 4.872
C-H: C=C(C)C1[C]=C1C(C)(C)C + [H] | 4.531
C-H: [CH2]C(C)(C)C1=CC1C(=C)C + [H] | 4.460
C-C: C=[C]C + CC(C)(C)C1=C[CH]1 | 4.384
C-C: C=[C]C1C=C1C(C)(C)C + [CH3] | 4.322
C-C: C=C(C)C1[C]=C1 + C[C](C)C | 4.183
C-H: C=C(C)[C]1C=C1C(C)(C)C + [H] | 3.949
C-H: [CH2]C(=C)C1C=C1C(C)(C)C + [H] | 3.835
C-C: C=C(C)C1C=C1[C](C)C + [CH3] | 3.192

**OCc1ccc(C(F)(F)F)o1**

C-H: OCc1c[c]c(C(F)(F)F)o1 + [H] | 5.251
C-H: OCc1[c]cc(C(F)(F)F)o1 + [H] | 5.234
C-F: OCc1ccc([C](F)F)o1 + [F] | 5.133
C-C: OCc1cc[c]o1 + F[C](F)F | 5.008
C-C: [CH2]O + FC(F)(F)c1cc[c]o1 | 4.708
O-H: [O]Cc1ccc(C(F)(F)F)o1 + [H] | 4.605
C-H: O[CH]c1ccc(C(F)(F)F)o1 + [H] | 3.504
C-O: [OH] + [CH2]c1ccc(C(F)(F)F)o1 | 3.376

**COC(=O)[SiH2]C**

C-H: [CH2][SiH2]C(=O)OC + [H] | 4.408
C-H: [CH2]OC(=O)[SiH2]C + [H] | 4.297
C-O: C[O] + C[SiH2][C]=O | 4.069
Si-H: COC(=O)[SiH]C + [H] | 3.972
C-Si: COC(=O)[SiH2] + [CH3] | 3.891
C-Si: CO[C]=O + C[SiH2] | 3.685
C-O: [CH3] + C[SiH2]C([O])=O | 3.071